Conformers of C=C(C)C[C@@](O)(CC(=O)O)OC (computed, isolated molecules, atoms numbered as in the SMILES, hydrogens last, ±0.004 eV)

conformer	shape	relative energy (eV)
1	C1-C2-C4-C5 -17°; C2-C4-C5-O6 176°; C4-C5-O6-H20 168°; C4-C5-C7-C8 -178°; C5-C7-C8-O9 42°; hydrogen bond O6-H···O9 1.95 Å	0.000
2	C1-C2-C4-C5 76°; C2-C4-C5-O6 -74°; C4-C5-O6-H20 167°; C4-C5-C7-C8 -179°; C5-C7-C8-O9 43°; hydrogen bond O6-H···O9 1.93 Å	0.025
3	C1-C2-C4-C5 111°; C2-C4-C5-O6 62°; C4-C5-O6-H20 165°; C4-C5-C7-C8 -179°; C5-C7-C8-O9 39°; hydrogen bond O6-H···O9 1.90 Å	0.062
4	C1-C2-C4-C5 -101°; C2-C4-C5-O6 -61°; C4-C5-O6-H20 154°; C4-C5-C7-C8 -166°; C5-C7-C8-O9 35°; hydrogen bond O6-H···O9 1.86 Å	0.071
5	C1-C2-C4-C5 -19°; C2-C4-C5-O6 177°; C4-C5-O6-H20 68°; C4-C5-C7-C8 -65°; C5-C7-C8-O9 -16°; hydrogen bond O6-H···O9 2.00 Å	0.105